# Computed bond strengths of CCCNS(=O)(=O)CCc1ccccc1 (isolated molecules, 298.15 K, ±3 kJ/mol)

bond: radicals formed; bond dissociation enthalpy (kJ/mol)
- C-C: methyl radical, [CH3] + [CH2]CNS(=O)(=O)CCc1ccccc1; 380
- C-C: ethyl radical, [CH2]C + [CH2]NS(=O)(=O)CCc1ccccc1; 356
- C-N: [CH2]CC + [NH]S(=O)(=O)CCc1ccccc1; 381
- N-S: CCC[NH] + O=[S](=O)CCc1ccccc1; 320
- C-S: CCCN[S](=O)=O + [CH2]Cc1ccccc1; 325
- C-C: [CH2]S(=O)(=O)NCCC + benzyl radical, [CH2]c1ccccc1; 347
- C-C: [CH2]CS(=O)(=O)NCCC + phenyl radical, [c]1ccccc1; 440
- C-H: [CH2]CCNS(=O)(=O)CCc1ccccc1 + hydrogen atom, [H]; 426
- C-H: C[CH]CNS(=O)(=O)CCc1ccccc1 + hydrogen atom, [H]; 417
- C-H: CC[CH]NS(=O)(=O)CCc1ccccc1 + hydrogen atom, [H]; 393
- N-H: CCC[N]S(=O)(=O)CCc1ccccc1 + hydrogen atom, [H]; 424
- C-H: CCCNS(=O)(=O)[CH]Cc1ccccc1 + hydrogen atom, [H]; 419
- C-H: CCCNS(=O)(=O)C[CH]c1ccccc1 + hydrogen atom, [H]; 375
- C-H: CCCNS(=O)(=O)CCc1[c]cccc1 + hydrogen atom, [H]; 475
- C-H: CCCNS(=O)(=O)CCc1c[c]ccc1 + hydrogen atom, [H]; 472
- C-H: CCCNS(=O)(=O)CCc1cc[c]cc1 + hydrogen atom, [H]; 474